**Reaction thermochemistry (calculated, isolated molecules, 298.15 K, ±3 kJ/mol)**

| reaction | reaction enthalpy (kJ/mol) |
| --- | --- |
| CN(CCN)C(=O)CC(=O)O + C → CCC(=O)N(C)CCN + O=CO | 42 |
| CN(CCN)C(=O)CC(=O)O + CN → CNC(=O)CC(=O)N(C)CCN + O | -30 |
| SCC=CC1CC1 + BrBr → SCC(Br)C(Br)C1CC1 | -127 |
| SCC=CC1CC1 + O → OC(CS)CC1CC1 | -46 |
| O=C1CCC(Br)CC1Br + CO → COC1(O)CCC(Br)CC1Br | -40 |
| O=C1CCC(Br)CC1Br + ClCl → O=C1CCC(Br)C(Cl)C1Br + Cl | -115 |
| OCC1CCC(Br)C1 → OCC1CC=CC1 + Br | 71 |
| OCC1CCC(Br)C1 → C=C1CCC(Br)C1 + O | 31 |
| NC(=O)C1C(=O)NC1CC(=O)O → CC1NC(=O)C1C(N)=O + O=C=O | -25 |
| NC(=O)C1C(=O)NC1CC(=O)O + O → N + O=C(O)CC1NC(=O)C1C(=O)O | 22 |
| OCCCC(=S)C(F)F + C → CCC(=S)C(F)F + CCO | 15 |
| OCCCC(=S)C(F)F + C → CCCCO + FC(F)C=S | 40 |